Bond strengths, calculated (isolated molecules, 298.15 K, ±1.8 kJ/mol):

**C=CCCCl**

bond: radicals formed | bond dissociation enthalpy (kJ/mol)
C-C: [CH2]C=C (allyl radical) + [CH2]Cl | 309.0
C-Cl: [CH2]CC=C + [Cl] (chlorine atom) | 355.4
C-H: C=C[CH]CCl + [H] (hydrogen atom) | 359.8
C-H: C=CC[CH]Cl + [H] (hydrogen atom) | 409.3
C-C: [CH]=C (vinyl radical) + [CH2]CCl | 418.1
C-H: C=[C]CCCl + [H] (hydrogen atom) | 452.7
C-H: [CH]=CCCCl + [H] (hydrogen atom) | 464.1

**C=CCN(C)C**

C-N: [CH2]C=C (allyl radical) + C[N]C | 272.0
C-H: C=C[CH]N(C)C + [H] (hydrogen atom) | 331.3
C-N: C=CC[N]C + [CH3] (methyl radical) | 331.3
C-C: [CH]=C (vinyl radical) + [CH2]N(C)C | 386.4
C-H: [CH2]N(C)CC=C + [H] (hydrogen atom) | 387.3
C-H: C=[C]CN(C)C + [H] (hydrogen atom) | 455.7
C-H: [CH]=CCN(C)C + [H] (hydrogen atom) | 465.3

**C=CCOC(F)(F)F**

C-O: [CH2]C=C (allyl radical) + [O]C(F)(F)F | 349.0
C-H: C=C[CH]OC(F)(F)F + [H] (hydrogen atom) | 352.2
C-C: [CH]=C (vinyl radical) + [CH2]OC(F)(F)F | 421.3
C-O: C=CC[O] + F[C](F)F | 439.3
C-H: C=[C]COC(F)(F)F + [H] (hydrogen atom) | 461.1
C-H: [CH]=CCOC(F)(F)F + [H] (hydrogen atom) | 467.9
C-F: C=CCO[C](F)F + [F] (fluorine atom) | 536.4

**C=CCOc1ccccc1**

C-O: [CH2]C=C (allyl radical) + [O]c1ccccc1 (phenoxy radical) | 215.6
C-H: C=C[CH]Oc1ccccc1 + [H] (hydrogen atom) | 342.1
C-C: [CH]=C (vinyl radical) + [CH2]Oc1ccccc1 | 409.2
C-O: C=CC[O] + [c]1ccccc1 (phenyl radical) | 425.6
C-H: C=[C]COc1ccccc1 + [H] (hydrogen atom) | 455.8
C-H: [CH]=CCOc1ccccc1 + [H] (hydrogen atom) | 466.9
C-H: C=CCOc1c[c]ccc1 + [H] (hydrogen atom) | 470.3
C-H: C=CCOc1[c]cccc1 + [H] (hydrogen atom) | 470.6
C-H: C=CCOc1cc[c]cc1 + [H] (hydrogen atom) | 475.6

**C=CCS(C)(=O)=O**

C-S: [CH2]C=C (allyl radical) + C[S](=O)=O | 242.8
C-S: C=CC[S](=O)=O + [CH3] (methyl radical) | 302.8
C-H: C=C[CH]S(C)(=O)=O + [H] (hydrogen atom) | 367.8
C-C: [CH]=C (vinyl radical) + [CH2]S(C)(=O)=O | 435.6
C-H: [CH2]S(=O)(=O)CC=C + [H] (hydrogen atom) | 437.4
C-H: C=[C]CS(C)(=O)=O + [H] (hydrogen atom) | 456.2
C-H: [CH]=CCS(C)(=O)=O + [H] (hydrogen atom) | 466.5

**C=CCS(C)=O**

C-S: [CH2]C=C (allyl radical) + C[S]=O | 166.9
C-S: C=CC[S]=O + [CH3] (methyl radical) | 230.1
C-H: C=C[CH]S(C)=O + [H] (hydrogen atom) | 359.2
C-C: [CH]=C (vinyl radical) + [CH2]S(C)=O | 421.9
C-H: [CH2]S(=O)CC=C + [H] (hydrogen atom) | 425.7
C-H: C=[C]CS(C)=O + [H] (hydrogen atom) | 451.9
C-H: [CH]=CCS(C)=O + [H] (hydrogen atom) | 464.5

**C=CCSC**

C-S: [CH2]C=C (allyl radical) + C[S] | 248.1
C-S: C=CC[S] + [CH3] (methyl radical) | 313.0
C-H: C=C[CH]SC + [H] (hydrogen atom) | 343.8
C-C: [CH]=C (vinyl radical) + [CH2]SC | 392.1
C-H: [CH2]SCC=C + [H] (hydrogen atom) | 393.4
C-H: C=[C]CSC + [H] (hydrogen atom) | 451.6
C-H: [CH]=CCSC + [H] (hydrogen atom) | 466.0

**C=CC[N+](=O)[O-]**

C-N: [CH2]C=C (allyl radical) + O=[N+][O-] | 192.0
C-H: C=C[CH][N+](=O)[O-] + [H] (hydrogen atom) | 351.1
C-C: [CH]=C (vinyl radical) + [CH2][N+](=O)[O-] | 418.9
C-H: C=[C]C[N+](=O)[O-] + [H] (hydrogen atom) | 460.4
C-H: [CH]=CC[N+](=O)[O-] + [H] (hydrogen atom) | 467.7